Conformers of c1cc(CC2CC2)cc([C@H]2CO2)c1, calculated (isolated molecules, atoms numbered as in the SMILES, hydrogens last, from a machine-learned potential, ±0.1 kcal/mol):

conformer	shape	energy above the lowest (kcal/mol)
1	C2-C3-C4-C5 -91°; C3-C4-C5-C6 -154°; C8-C9-C10-C11 -50°	0.00
2	C2-C3-C4-C5 82°; C3-C4-C5-C6 151°; C8-C9-C10-C11 -49°	0.07
3	C2-C3-C4-C5 87°; C3-C4-C5-C6 -157°; C8-C9-C10-C11 -49°	0.08
4	C2-C3-C4-C5 -101°; C3-C4-C5-C6 81°; C8-C9-C10-C11 -49°	0.15
5	C2-C3-C4-C5 86°; C3-C4-C5-C6 -86°; C8-C9-C10-C11 131°	0.21